**Conformers of Cc1cc(O)c2c(ccn2C#CCc2conc2OC(F)(F)F)c1 (calculated, isolated molecules, atoms numbered as in the SMILES, hydrogens last, machine-learned potential, ±0.004 eV)**

conformer: shape, energy above the lowest (eV)
- 1: C3-C4-O5-H29 5°; C12-C13-C14-C15 2°; N17-C18-O19-C20 3°; C18-O19-C20-F21 179°, 0.000
- 2: C3-C4-O5-H29 -179°; C12-C13-C14-C15 113°; N17-C18-O19-C20 4°; C18-O19-C20-F21 58°, 0.001
- 3: C3-C4-O5-H29 179°; C12-C13-C14-C15 -114°; N17-C18-O19-C20 2°; C18-O19-C20-F21 61°, 0.033
- 4: C3-C4-O5-H29 179°; C12-C13-C14-C15 -115°; N17-C18-O19-C20 -2°; C18-O19-C20-F21 -61°, 0.035